Computed bonds broken and formed (gas phase, 298.15 K, bond dissociation enthalpies in kJ/mol, ±1.9 kJ/mol):

CCC(N)CC1CC1 + [H][H] -> NCCC1CC1 + CC
Broken: C-C in CCC(N)CC1CC1 340.9, H-H in [H][H] 435.4
Formed: C-H in NCCC1CC1 383.2, C-H in CC 422.8
ΔH = 776.3 - 806.0 = -29.7 kJ/mol